Interaction energies (calculated, gas phase, molecules kept rigid in the shapes that they have in contact, zero with the same shapes far apart, machine-learned potential, ±0.1 kcal/mol):

O/C=C/C=N/S and pyrrole (c1cc[nH]c1), C···C

| distance (Å) | interaction energy (kcal/mol) |
| --- | --- |
| 2.80 | -5.5 |
| 3.00 | -9.4 |
| 3.20 | -10.3 |
| 3.40 | -9.8 |
| 3.60 | -8.6 |
| 3.90 | -6.7 |
| 4.20 | -5.1 |
| 4.70 | -3.1 |
| 5.20 | -1.9 |
| 6.20 | -0.8 |
| 7.20 | -0.4 |
| 9.20 | -0.1 |

ClC[C@@H]1CS1 and acetonitrile (CC#N), S···C

| distance (Å) | interaction energy (kcal/mol) |
| --- | --- |
| 3.14 | -2.5 |
| 3.34 | -4.4 |
| 3.54 | -4.8 |
| 3.74 | -4.6 |
| 3.94 | -4.0 |
| 4.24 | -3.2 |
| 4.54 | -2.4 |
| 5.04 | -1.5 |
| 5.54 | -1.0 |
| 6.54 | -0.4 |
| 7.54 | -0.2 |
| 9.54 | -0.1 |

NC/C=C/C=O and trimethylamine (CN(C)C), H···N

| distance (Å) | interaction energy (kcal/mol) |
| --- | --- |
| 1.76 | -2.2 |
| 1.96 | -5.1 |
| 2.16 | -5.7 |
| 2.36 | -5.4 |
| 2.56 | -4.7 |
| 2.86 | -3.5 |
| 3.16 | -2.6 |
| 3.66 | -1.6 |
| 4.16 | -1.0 |
| 5.16 | -0.4 |
| 6.16 | -0.2 |
| 8.16 | -0.1 |